**Reaction enthalpies from bond strengths (calculated, isolated molecules, 298.15 K, bond dissociation enthalpies in kcal/mol, from a machine-learned potential, ±0.5 kcal/mol)**

C=CCC(C)(C)C(=O)O + hydrogen peroxide, OO -> water, O + C=C(O)CC(C)(C)C(=O)O; broken H-C in C=CCC(C)(C)C(=O)O 107.8, O-O in hydrogen peroxide, OO 50.1; formed H-O in water, O 118.6, C-O in C=C(O)CC(C)(C)C(=O)O 111.0; ΔH 157.9 - 229.6 = -71.7 kcal/mol